# Computed geometry (gas phase, Å, at the energy minimum)

## C1C[C@H]2c3n[nH]nc3C[C@@H]2CO1, C8H11N3O

Rotational constants (GHz): 2.394, 0.669, 0.541

23
C1C[C@H]2c3n[nH]nc3C[C@@H]2CO1 C8H11N3O
C 1.67 1.63 1.19
C 0.18 1.31 1.32
C -0.06 -0.01 0.63
C -1.40 -0.62 0.40
N -2.55 -0.80 1.02
N -3.21 -1.57 0.15
N -2.58 -1.91 -0.98
C -1.41 -1.30 -0.82
C -0.12 -1.16 -1.56
C 0.43 0.09 -0.83
C 1.91 0.41 -0.84
O 2.12 1.64 -0.16
H 1.90 2.61 1.58
H 2.24 0.88 1.75
H -0.10 1.28 2.37
H -0.41 2.10 0.84
H 0.56 -0.77 1.14
H -4.17 -1.84 0.31
H -0.22 -1.01 -2.64
H 0.52 -2.04 -1.40
H -0.08 0.95 -1.27
H 2.31 0.54 -1.84
H 2.48 -0.40 -0.35

## C1C[C@H]2c3snnc3CC[C@H]2N1, C8H11N3S

Rotational constants (GHz): 1.542, 0.724, 0.550

23
C1C[C@H]2c3snnc3CC[C@H]2N1 C8H11N3S
C 0.35 1.53 -1.83
C 1.43 1.14 -0.83
C 1.01 -0.28 -0.35
C 0.97 -0.38 1.14
S 2.29 -0.32 2.20
N 1.30 -0.47 3.57
N 0.06 -0.55 3.24
C -0.16 -0.50 1.89
C -1.52 -0.60 1.29
C -1.40 -1.22 -0.10
C -0.40 -0.48 -0.97
N -0.83 0.89 -1.26
H 0.21 2.61 -1.91
H 0.59 1.14 -2.83
H 2.43 1.15 -1.27
H 1.42 1.83 0.01
H 1.70 -1.03 -0.75
H -2.16 -1.20 1.94
H -1.96 0.39 1.21
H -1.08 -2.26 -0.00
H -2.37 -1.23 -0.60
H -0.26 -1.05 -1.90
H -1.62 0.90 -1.89

## C1C[C@H]2c3snnc3CC[C@@H]2N1, C8H11N3S

Rotational constants (GHz): 1.588, 0.683, 0.495

23
C1C[C@H]2c3snnc3CC[C@@H]2N1 C8H11N3S
C 1.79 1.74 -0.82
C 1.86 0.84 0.44
C 0.82 -0.24 0.13
C 0.12 -0.98 1.21
S 0.69 -1.55 2.70
N -0.81 -2.23 3.10
N -1.68 -2.04 2.17
C -1.20 -1.34 1.10
C -2.08 -1.00 -0.07
C -1.28 -0.37 -1.23
C -0.21 0.55 -0.66
N 0.64 1.23 -1.61
H 2.70 1.67 -1.42
H 1.66 2.78 -0.52
H 1.56 1.39 1.33
H 2.86 0.43 0.60
H 1.26 -0.96 -0.57
H -2.84 -0.29 0.28
H -2.60 -1.89 -0.40
H -0.79 -1.14 -1.82
H -1.95 0.17 -1.89
H -0.70 1.25 0.05
H 0.16 1.99 -2.08